Enthalpies of homolysis, computed (gas phase, 298.15 K, ±2 kJ/mol)

O=C(O)c1cccc(NCCl)c1:

| bond | radicals formed | enthalpy of homolysis (kJ/mol) |
| --- | --- | --- |
| C-O | O=[C]c1cccc(NCCl)c1 + [OH] | 459 |
| C-C | O=[C]O + ClCNc1c[c]ccc1 | 448 |
| C-N | O=C(O)c1c[c]ccc1 + [NH]CCl | 432 |
| C-N | [NH]c1cccc(C(=O)O)c1 + [CH2]Cl | 317 |
| C-Cl | [CH2]Nc1cccc(C(=O)O)c1 + [Cl] | 328 |
| O-H | [O]C(=O)c1cccc(NCCl)c1 + [H] | 459 |
| C-H | O=C(O)c1[c]ccc(NCCl)c1 + [H] | 481 |
| C-H | O=C(O)c1c[c]cc(NCCl)c1 + [H] | 473 |
| C-H | O=C(O)c1cc[c]c(NCCl)c1 + [H] | 473 |
| N-H | O=C(O)c1cccc([N]CCl)c1 + [H] | 391 |
| C-H | O=C(O)c1cccc(N[CH]Cl)c1 + [H] | 397 |
| C-H | O=C(O)c1[c]c(NCCl)ccc1 + [H] | 478 |

CC#Cc1cc(N)on1:

| bond | radicals formed | enthalpy of homolysis (kJ/mol) |
| --- | --- | --- |
| C-C | [CH3] + [C]#Cc1cc(N)on1 | 532 |
| C-C | [C]#CC + Nc1c[c]no1 | 591 |
| C-N | CC#Cc1c[c]on1 + [NH2] | 470 |
| C-H | [CH2]C#Cc1cc(N)on1 + [H] | 374 |
| C-H | CC#Cc1[c]c(N)on1 + [H] | 512 |
| N-H | CC#Cc1cc([NH])on1 + [H] | 364 |

COCNC(=O)NCc1ccccc1:

| bond | radicals formed | enthalpy of homolysis (kJ/mol) |
| --- | --- | --- |
| C-O | [CH3] + [O]CNC(=O)NCc1ccccc1 | 353 |
| C-O | C[O] + [CH2]NC(=O)NCc1ccccc1 | 352 |
| C-N | [CH2]OC + [NH]C(=O)NCc1ccccc1 | 383 |
| C-N | COC[NH] + O=[C]NCc1ccccc1 | 399 |
| C-N | COCN[C]=O + [NH]Cc1ccccc1 | 398 |
| C-N | COCNC([NH])=O + [CH2]c1ccccc1 | 333 |
| C-C | [CH2]NC(=O)NCOC + [c]1ccccc1 | 403 |
| C-H | [CH2]OCNC(=O)NCc1ccccc1 + [H] | 404 |
| C-H | CO[CH]NC(=O)NCc1ccccc1 + [H] | 398 |
| N-H | COC[N]C(=O)NCc1ccccc1 + [H] | 435 |
| N-H | COCNC(=O)[N]Cc1ccccc1 + [H] | 430 |
| C-H | COCNC(=O)N[CH]c1ccccc1 + [H] | 341 |
| C-H | COCNC(=O)NCc1[c]cccc1 + [H] | 470 |
| C-H | COCNC(=O)NCc1c[c]ccc1 + [H] | 467 |
| C-H | COCNC(=O)NCc1cc[c]cc1 + [H] | 468 |